Vibrations of CC[C@@H](CO)n1c(N)ccc1F, C8H13FN2O, computed (isolated molecules, harmonic):

Harmonic vibrations (cm^-1): 32, 55, 90, 133, 155, 181, 192, 251, 255, 290, 325, 328, 365, 382, 432, 529, 543, 598, 603, 655, 693, 728, 742, 796, 813, 834, 936, 967, 1017, 1026, 1028, 1082, 1085, 1136, 1158, 1174, 1226, 1236, 1257, 1299, 1317, 1324, 1381, 1397, 1402, 1421, 1424, 1461, 1495, 1505, 1507, 1511, 1516, 1597, 1629, 1660, 3028, 3041, 3048, 3079, 3099, 3111, 3121, 3125, 3253, 3278, 3505, 3622, 3820
Zero-point energy: 552 kJ/mol
Entropy at 298.15 K (vibrations below 60 cm^-1 counted as 60): 459.8 J/(mol K)
Rotational constants (GHz): 1.019, 0.904, 0.748